One bond to hydrogen stretched or pressed: computed positions (Å) and forces (eV/Å, ±0.009); atoms in the order of the SMILES, hydrogens last

| molecule | bond | relaxed length (Å) | length (Å) | force on H, away from its neighbour (eV/Å) | energy above the relaxed shape (eV) |
| --- | --- | --- | --- | --- | --- |
| CS(=O)(=O)C(O)(O)Cc1ccc(Cl)cc1 | C10–H23 | 1.081 | 0.994 | 3.947 | 0.158 |
| C#CC[C@H](C=C)C[C@@H](C=C)COC | C3–H16 | 1.094 | 1.202 | -2.561 | 0.155 |
| CC(=O)C(=C=O)CCCO | O10–H20 | 0.964 | 1.061 | -3.358 | 0.182 |
| Nc1ccc(/C=C\C=C/CCl)cc1 | C8–H20 | 1.082 | 1.406 | -4.699 | 1.026 |
| C/N=C(/CC(C)C)C(C)C | C4–H15 | 1.093 | 1.311 | -3.808 | 0.508 |
| C/N=C(\CNC(C)=O)c1ccco1 | C10–H23 | 1.075 | 0.989 | 4.049 | 0.160 |

# CS(=O)(=O)C(O)(O)Cc1ccc(Cl)cc1

| atom | x (Å) | y (Å) | z (Å) | Fx (eV/Å) | Fy (eV/Å) | Fz (eV/Å) |
| --- | --- | --- | --- | --- | --- | --- |
| C1 | -0.462 | 0.385 | 2.116 | 0.012 | 0.031 | 0.011 |
| S2 | 0.935 | -0.680 | 1.951 | -0.005 | -0.032 | -0.023 |
| O3 | 1.841 | -0.397 | 3.041 | 0.007 | 0.008 | 0.021 |
| O4 | 0.477 | -2.021 | 1.735 | 0.000 | 0.021 | -0.008 |
| C5 | 1.889 | -0.092 | 0.475 | -0.008 | -0.026 | -0.023 |
| O6 | 1.831 | 1.303 | 0.459 | 0.003 | 0.011 | -0.001 |
| O7 | 3.169 | -0.572 | 0.677 | -0.001 | 0.002 | -0.025 |
| C8 | 1.362 | -0.648 | -0.835 | -0.018 | -0.007 | 0.019 |
| C9 | -0.053 | -0.257 | -1.166 | -0.032 | 0.103 | -0.034 |
| C10 | -1.085 | -1.184 | -1.033 | -0.782 | 3.510 | -1.175 |
| C11 | -2.403 | -0.833 | -1.303 | -0.017 | 0.084 | -0.031 |
| C12 | -2.687 | 0.463 | -1.711 | 0.002 | -0.037 | 0.010 |
| Cl13 | -4.324 | 0.913 | -2.044 | -0.013 | 0.007 | -0.004 |
| C14 | -1.675 | 1.402 | -1.863 | 0.012 | 0.011 | 0.004 |
| C15 | -0.363 | 1.036 | -1.592 | 0.026 | 0.002 | -0.004 |
| H16 | -1.109 | 0.262 | 1.253 | -0.002 | 0.003 | -0.006 |
| H17 | -0.124 | 1.410 | 2.219 | -0.010 | -0.019 | -0.005 |
| H18 | -0.958 | 0.044 | 3.022 | -0.006 | -0.004 | 0.007 |
| H19 | 2.437 | 1.626 | 1.134 | -0.003 | 0.000 | 0.005 |
| H20 | 3.341 | -0.571 | 1.631 | 0.010 | 0.002 | 0.028 |
| H21 | 2.054 | -0.290 | -1.598 | -0.001 | 0.001 | 0.000 |
| H22 | 1.451 | -1.731 | -0.777 | 0.009 | -0.001 | 0.003 |
| H23 | -0.878 | -2.105 | -0.721 | 0.821 | -3.659 | 1.231 |
| H24 | -3.202 | -1.553 | -1.198 | 0.009 | 0.004 | 0.004 |
| H25 | -1.915 | 2.403 | -2.191 | 0.003 | -0.006 | 0.001 |
| H26 | 0.428 | 1.765 | -1.701 | -0.015 | -0.005 | -0.001 |

# C#CC[C@H](C=C)C[C@@H](C=C)COC

| atom | x (Å) | y (Å) | z (Å) | Fx (eV/Å) | Fy (eV/Å) | Fz (eV/Å) |
| --- | --- | --- | --- | --- | --- | --- |
| C1 | 3.647 | -2.328 | 0.006 | 0.002 | -0.016 | -0.002 |
| C2 | 3.287 | -1.180 | 0.077 | -0.010 | 0.080 | 0.085 |
| C3 | 2.825 | 0.205 | 0.138 | 0.118 | 0.684 | 2.138 |
| C4 | 1.376 | 0.373 | -0.353 | 0.036 | 0.037 | 0.131 |
| C5 | 1.028 | 1.829 | -0.377 | -0.034 | 0.042 | -0.043 |
| C6 | 0.653 | 2.504 | -1.464 | 0.020 | -0.034 | 0.062 |
| C7 | 0.409 | -0.404 | 0.542 | -0.001 | -0.007 | -0.004 |
| C8 | -1.016 | -0.454 | -0.008 | 0.009 | -0.034 | -0.001 |
| C9 | -1.090 | -1.276 | -1.258 | 0.000 | 0.010 | 0.015 |
| C10 | -1.572 | -0.846 | -2.423 | 0.005 | -0.009 | -0.006 |
| C11 | -1.970 | -1.052 | 1.031 | -0.031 | 0.007 | -0.006 |
| O12 | -1.935 | -0.406 | 2.286 | 0.007 | 0.014 | 0.006 |
| C13 | -2.461 | 0.901 | 2.243 | -0.015 | 0.001 | 0.007 |
| H14 | 3.975 | -3.337 | -0.049 | -0.005 | 0.016 | -0.003 |
| H15 | 3.486 | 0.827 | -0.467 | 0.017 | 0.046 | 0.092 |
| H16 | 2.909 | 0.601 | 1.270 | -0.164 | -0.838 | -2.414 |
| H17 | 1.315 | -0.019 | -1.372 | 0.021 | -0.009 | -0.002 |
| H18 | 1.085 | 2.347 | 0.578 | 0.006 | -0.010 | -0.003 |
| H19 | 0.412 | 3.556 | -1.418 | -0.004 | 0.012 | -0.006 |
| H20 | 0.579 | 2.014 | -2.425 | 0.001 | -0.006 | -0.024 |
| H21 | 0.777 | -1.426 | 0.667 | -0.005 | 0.001 | 0.001 |
| H22 | 0.394 | 0.049 | 1.537 | 0.004 | 0.004 | -0.011 |
| H23 | -1.346 | 0.559 | -0.251 | -0.007 | 0.018 | -0.003 |
| H24 | -0.720 | -2.295 | -1.179 | 0.003 | -0.008 | -0.002 |
| H25 | -1.609 | -1.489 | -3.290 | -0.003 | 0.001 | -0.005 |
| H26 | -1.939 | 0.166 | -2.535 | -0.005 | 0.009 | 0.000 |
| H27 | -1.694 | -2.089 | 1.226 | 0.007 | -0.004 | -0.003 |
| H28 | -2.992 | -1.038 | 0.632 | 0.015 | -0.002 | 0.005 |
| H29 | -1.820 | 1.585 | 1.679 | 0.003 | -0.002 | 0.003 |
| H30 | -3.459 | 0.908 | 1.793 | 0.008 | -0.001 | 0.003 |
| H31 | -2.530 | 1.251 | 3.270 | 0.002 | -0.007 | -0.013 |

# CC(=O)C(=C=O)CCCO

| atom | x (Å) | y (Å) | z (Å) | Fx (eV/Å) | Fy (eV/Å) | Fz (eV/Å) |
| --- | --- | --- | --- | --- | --- | --- |
| C1 | -1.984 | 1.471 | -1.334 | -0.005 | 0.019 | 0.002 |
| C2 | -1.191 | 0.861 | -0.208 | 0.022 | -0.129 | -0.075 |
| O3 | -0.885 | 1.513 | 0.778 | -0.009 | 0.089 | 0.064 |
| C4 | -0.790 | -0.545 | -0.318 | -0.004 | 0.058 | 0.035 |
| C5 | -1.138 | -1.208 | -1.412 | -0.022 | -0.020 | -0.053 |
| O6 | -1.442 | -1.794 | -2.361 | 0.009 | 0.017 | 0.031 |
| C7 | -0.013 | -1.240 | 0.782 | 0.001 | 0.004 | 0.010 |
| C8 | 1.504 | -1.145 | 0.630 | 0.012 | -0.013 | 0.018 |
| C9 | 2.031 | 0.282 | 0.643 | -0.096 | 0.061 | 0.016 |
| O10 | 1.716 | 0.962 | 1.839 | -3.075 | 1.089 | -0.168 |
| H11 | -2.885 | 0.891 | -1.532 | -0.001 | -0.005 | 0.004 |
| H12 | -2.256 | 2.487 | -1.067 | 0.002 | 0.004 | -0.001 |
| H13 | -1.388 | 1.484 | -2.247 | 0.002 | -0.002 | 0.012 |
| H14 | -0.311 | -2.286 | 0.835 | -0.004 | -0.001 | -0.001 |
| H15 | -0.319 | -0.771 | 1.717 | 0.008 | -0.013 | -0.001 |
| H16 | 1.965 | -1.691 | 1.456 | -0.013 | 0.011 | -0.010 |
| H17 | 1.814 | -1.630 | -0.299 | 0.001 | -0.016 | -0.019 |
| H18 | 1.653 | 0.832 | -0.226 | 0.010 | -0.015 | -0.028 |
| H19 | 3.118 | 0.264 | 0.566 | 0.001 | 0.003 | 0.009 |
| H20 | 0.713 | 1.295 | 1.748 | 3.158 | -1.141 | 0.160 |

# Nc1ccc(/C=C\C=C/CCl)cc1

| atom | x (Å) | y (Å) | z (Å) | Fx (eV/Å) | Fy (eV/Å) | Fz (eV/Å) |
| --- | --- | --- | --- | --- | --- | --- |
| N1 | -2.848 | -1.931 | -3.151 | 0.009 | -0.002 | -0.042 |
| C2 | -2.023 | -1.106 | -2.388 | -0.003 | -0.008 | 0.006 |
| C3 | -1.349 | -0.034 | -2.978 | 0.037 | 0.044 | 0.013 |
| C4 | -0.581 | 0.822 | -2.205 | -0.032 | -0.048 | 0.031 |
| C5 | -0.440 | 0.635 | -0.824 | 0.027 | 0.037 | -0.047 |
| C6 | 0.389 | 1.566 | -0.055 | -0.035 | 0.025 | 0.001 |
| C7 | 1.150 | 1.295 | 1.025 | -0.139 | -0.338 | -0.235 |
| C8 | 1.411 | -0.027 | 1.568 | -0.907 | -3.066 | -2.262 |
| C9 | 1.997 | -0.282 | 2.751 | -0.082 | -0.365 | -0.199 |
| C10 | 2.375 | 0.752 | 3.749 | -0.008 | 0.051 | 0.010 |
| Cl11 | 4.154 | 1.043 | 3.732 | -0.012 | -0.009 | -0.003 |
| C12 | -1.141 | -0.426 | -0.242 | -0.074 | -0.042 | 0.043 |
| C13 | -1.919 | -1.283 | -1.008 | 0.004 | 0.010 | 0.012 |
| H14 | -2.996 | -2.847 | -2.762 | -0.005 | -0.015 | 0.012 |
| H15 | -2.600 | -1.982 | -4.125 | -0.011 | 0.004 | 0.018 |
| H16 | -1.435 | 0.131 | -4.043 | -0.003 | -0.002 | -0.011 |
| H17 | -0.067 | 1.646 | -2.680 | 0.008 | 0.023 | -0.016 |
| H18 | 0.393 | 2.588 | -0.416 | 0.000 | -0.001 | -0.001 |
| H19 | 1.672 | 2.127 | 1.480 | 0.054 | -0.038 | 0.022 |
| H20 | 1.076 | -1.123 | 0.753 | 1.171 | 3.665 | 2.698 |
| H21 | 2.225 | -1.306 | 3.014 | 0.018 | 0.030 | 0.016 |
| H22 | 2.144 | 0.432 | 4.761 | -0.003 | 0.003 | -0.028 |
| H23 | 1.906 | 1.711 | 3.562 | -0.005 | 0.009 | 0.006 |
| H24 | -1.105 | -0.566 | 0.829 | -0.014 | 0.016 | -0.038 |
| H25 | -2.465 | -2.087 | -0.531 | 0.009 | 0.015 | -0.003 |

# C/N=C(/CC(C)C)C(C)C

| atom | x (Å) | y (Å) | z (Å) | Fx (eV/Å) | Fy (eV/Å) | Fz (eV/Å) |
| --- | --- | --- | --- | --- | --- | --- |
| C1 | -1.740 | 2.409 | 0.323 | 0.003 | -0.018 | 0.032 |
| N2 | -0.530 | 1.623 | 0.529 | 0.034 | -0.014 | 0.023 |
| C3 | -0.242 | 0.684 | -0.281 | -0.066 | -0.215 | -0.107 |
| C4 | 1.031 | -0.096 | -0.029 | -0.237 | -2.852 | -1.141 |
| C5 | 1.424 | -0.223 | 1.440 | -0.046 | -0.277 | -0.128 |
| C6 | 0.412 | -1.077 | 2.194 | 0.022 | -0.016 | 0.030 |
| C7 | 2.820 | -0.821 | 1.555 | 0.011 | -0.031 | 0.018 |
| C8 | -1.081 | 0.258 | -1.471 | -0.024 | -0.001 | -0.020 |
| C9 | -1.836 | -1.026 | -1.123 | -0.014 | -0.018 | 0.031 |
| C10 | -0.249 | 0.080 | -2.739 | 0.009 | 0.020 | 0.001 |
| H11 | -1.729 | 2.940 | -0.630 | 0.006 | 0.013 | -0.023 |
| H12 | -1.811 | 3.147 | 1.118 | -0.001 | -0.019 | -0.014 |
| H13 | -2.640 | 1.789 | 0.355 | 0.021 | 0.007 | -0.004 |
| H14 | 1.838 | 0.396 | -0.584 | -0.024 | -0.204 | -0.091 |
| H15 | 0.924 | -1.297 | -0.544 | 0.350 | 3.479 | 1.508 |
| H16 | 1.423 | 0.778 | 1.872 | -0.015 | 0.029 | -0.049 |
| H17 | 0.680 | -1.158 | 3.248 | -0.002 | 0.012 | 0.000 |
| H18 | -0.589 | -0.652 | 2.132 | -0.004 | 0.007 | -0.003 |
| H19 | 0.384 | -2.089 | 1.779 | 0.009 | 0.031 | -0.006 |
| H20 | 2.854 | -1.810 | 1.091 | -0.010 | 0.025 | 0.005 |
| H21 | 3.111 | -0.936 | 2.598 | 0.000 | 0.016 | 0.004 |
| H22 | 3.563 | -0.193 | 1.063 | 0.010 | 0.006 | -0.014 |
| H23 | -1.819 | 1.037 | -1.666 | 0.019 | -0.012 | 0.007 |
| H24 | -2.469 | -1.333 | -1.955 | -0.010 | 0.013 | -0.020 |
| H25 | -2.468 | -0.885 | -0.245 | 0.002 | -0.002 | -0.013 |
| H26 | -1.144 | -1.841 | -0.909 | -0.022 | 0.019 | -0.012 |
| H27 | -0.898 | -0.191 | -3.571 | -0.011 | 0.004 | -0.016 |
| H28 | 0.273 | 1.000 | -3.003 | 0.005 | -0.006 | 0.002 |
| H29 | 0.493 | -0.709 | -2.625 | -0.012 | 0.005 | -0.002 |

# C/N=C(\CNC(C)=O)c1ccco1

| atom | x (Å) | y (Å) | z (Å) | Fx (eV/Å) | Fy (eV/Å) | Fz (eV/Å) |
| --- | --- | --- | --- | --- | --- | --- |
| C1 | -1.798 | 0.825 | -2.340 | -0.009 | 0.033 | -0.009 |
| N2 | -1.815 | 0.820 | -0.884 | -0.003 | 0.007 | 0.007 |
| C3 | -1.100 | -0.023 | -0.250 | 0.001 | -0.030 | -0.004 |
| C4 | -0.197 | -1.092 | -0.841 | -0.007 | 0.002 | 0.018 |
| N5 | 1.200 | -0.853 | -0.537 | -0.013 | -0.006 | 0.008 |
| C6 | 1.972 | -0.087 | -1.352 | -0.029 | 0.006 | -0.024 |
| C7 | 3.368 | 0.189 | -0.857 | 0.023 | -0.014 | -0.003 |
| O8 | 1.571 | 0.331 | -2.426 | 0.009 | -0.004 | 0.009 |
| C9 | -1.145 | 0.031 | 1.213 | 0.060 | -0.054 | 0.042 |
| C10 | -1.783 | 0.849 | 2.093 | 2.332 | -3.000 | 0.966 |
| C11 | -1.433 | 0.389 | 3.398 | 0.021 | -0.041 | -0.036 |
| C12 | -0.608 | -0.671 | 3.218 | 0.006 | -0.009 | 0.020 |
| O13 | -0.415 | -0.909 | 1.894 | -0.014 | 0.015 | -0.010 |
| H14 | -2.276 | 1.739 | -2.682 | 0.008 | -0.021 | 0.006 |
| H15 | -2.374 | -0.016 | -2.730 | -0.003 | -0.004 | 0.002 |
| H16 | -0.786 | 0.780 | -2.745 | 0.004 | -0.006 | 0.003 |
| H17 | -0.478 | -2.062 | -0.433 | 0.008 | 0.009 | -0.009 |
| H18 | -0.299 | -1.121 | -1.920 | 0.006 | 0.005 | -0.003 |
| H19 | 1.518 | -1.049 | 0.395 | 0.000 | -0.004 | 0.006 |
| H20 | 3.557 | -0.211 | 0.136 | 0.001 | -0.002 | 0.004 |
| H21 | 3.523 | 1.265 | -0.851 | 0.006 | 0.004 | -0.003 |
| H22 | 4.076 | -0.248 | -1.559 | -0.008 | 0.015 | 0.005 |
| H23 | -2.371 | 1.603 | 1.842 | -2.411 | 3.097 | -0.996 |
| H24 | -1.756 | 0.789 | 4.342 | 0.003 | 0.006 | 0.004 |
| H25 | -0.101 | -1.335 | 3.894 | 0.006 | -0.006 | -0.002 |